Computed deprotonation enthalpies of CN(C)N1CCOC(C(=O)O)C1 (gas phase, 298.15 K, ±2 kJ/mol):

| ion formed | atom | deprotonation enthalpy (kJ/mol) |
| --- | --- | --- |
| CN(C)N1CCOC(C(=O)[O-])C1 | O | 1433 |
| CN(C)N1CCO[C-](C(=O)O)C1 | C | 1541 |